Computed positions (Å), a relaxed molecule. Atoms in the order of the SMILES, hydrogens last

C#CNC(=S)NCc1ccccc1:

Angles: C1–C2–N3 177°, C2–N3–C4 124°, N3–C4–S5 119°, N3–C4–N6 114°, S5–C4–N6 127°, C4–N6–C7 124°, N6–C7–C8 112°, C7–C8–C9 121°, C7–C8–C13 120°, C9–C8–C13 120°, C8–C9–C10 120°, C9–C10–C11 120°, C10–C11–C12 120°, C11–C12–C13 120°, C8–C13–C12 120°

atom x y z
C1 -4.10 0.02 1.07
C2 -3.18 0.20 1.83
N3 -2.11 0.37 2.62
C4 -0.84 -0.10 2.32
S5 0.40 0.18 3.39
N6 -0.76 -0.76 1.16
C7 0.48 -1.29 0.61
C8 1.01 -0.45 -0.53
C9 1.18 -1.00 -1.80
C10 1.67 -0.22 -2.84
C11 1.98 1.12 -2.62
C12 1.81 1.67 -1.35
C13 1.33 0.89 -0.31
H14 -4.93 -0.12 0.43
H15 -2.18 0.86 3.49
H16 -1.58 -0.79 0.58
H17 0.29 -2.31 0.26
H18 1.19 -1.33 1.43
H19 0.93 -2.04 -1.97
H20 1.80 -0.65 -3.82
H21 2.36 1.73 -3.43
H22 2.06 2.71 -1.18
H23 1.20 1.31 0.68